Proton affinities of C=C(C=Cc1ccc(Cl)cc1)CCO, calculated (isolated molecules, 298.15 K, machine-learned potential, ±2 kJ/mol):

ion formed                    atom  proton affinity (kJ/mol)
C=C(C=Cc1ccc(Cl)cc1)CC[OH2+]  O     817.3